Electron affinities of radicals, computed (isolated molecules, 298.15 K, from a machine-learned potential, ±0.5 kcal/mol)

radical: anion, electron affinity (kcal/mol)
- COC([O])CP(C)C: COC([O-])CP(C)C, 59.7
- COC([O])CS(C)(=O)=O: COC([O-])CS(C)(=O)=O, 73.8
- COC(O)[CH]S(C)(=O)=O: COC(O)[CH-]S(C)(=O)=O, 58.1
- [CH2]S(=O)(=O)CC(O)OC: [CH2-]S(=O)(=O)CC(O)OC, 57.9
- COC([O])CSC: COC([O-])CSC, 62.0
- COC([O])Cc1ccc(C(F)(F)F)cc1: COC([O-])Cc1ccc(C(F)(F)F)cc1, 66.5
- COC([O])Cc1ccc(Cl)cc1: COC([O-])Cc1ccc(Cl)cc1, 64.0
- COC([O])Cc1ccco1: COC([O-])Cc1ccco1, 60.8
- COCC([O])(CC(C)C)OC: COCC([O-])(CC(C)C)OC, 57.4
- COCC([O])(Cc1ccc(C(F)(F)F)cc1)OC: COCC([O-])(Cc1ccc(C(F)(F)F)cc1)OC, 69.0